## Conformers (computed, isolated molecules, atoms numbered as in the SMILES, hydrogens last, from a machine-learned potential, ±0.004 eV)

### C1CC(CSSCC2CCC2)C1

conformer: shape | relative energy (eV)
1: C2-C3-C4-S5 -63°; C3-C4-S5-S6 -64°; C4-S5-S6-C7 94°; S5-S6-C7-C8 63°; S6-C7-C8-C9 171° | 0.000
2: C2-C3-C4-S5 76°; C3-C4-S5-S6 -76°; C4-S5-S6-C7 -95°; S5-S6-C7-C8 68°; S6-C7-C8-C9 169° | 0.028
3: C2-C3-C4-S5 68°; C3-C4-S5-S6 70°; C4-S5-S6-C7 86°; S5-S6-C7-C8 70°; S6-C7-C8-C9 171° | 0.045
4: C2-C3-C4-S5 -75°; C3-C4-S5-S6 78°; C4-S5-S6-C7 87°; S5-S6-C7-C8 69°; S6-C7-C8-C9 173° | 0.049
5: C2-C3-C4-S5 -71°; C3-C4-S5-S6 -67°; C4-S5-S6-C7 -94°; S5-S6-C7-C8 61°; S6-C7-C8-C9 166° | 0.060

### C=C(C)CSSC

1: C1-C2-C4-S5 112°; C2-C4-S5-S6 -66°; C4-S5-S6-C7 91° | 0.000
2: C1-C2-C4-S5 -110°; C2-C4-S5-S6 67°; C4-S5-S6-C7 85° | 0.036
3: C1-C2-C4-S5 -104°; C2-C4-S5-S6 -162°; C4-S5-S6-C7 -84° | 0.076
4: C1-C2-C4-S5 -102°; C2-C4-S5-S6 -165°; C4-S5-S6-C7 85° | 0.080
5: C1-C2-C4-S5 -113°; C2-C4-S5-S6 -94°; C4-S5-S6-C7 -88° | 0.083